Enthalpies of isomers (calculated, isolated molecules, 298.15 K)

**C11H16N6O4S (±4 kJ/mol)**

| isomer | ΔH relative to the lowest isomer listed (kJ/mol) |
| --- | --- |
| C[C@H](NS(=O)(=O)c1nnn[nH]1)c1ccccc1NOCCO | 0 |
| COc1nnoc1S(=O)(=O)c1cc(N)nnc1NC(C)(C)C | 13 |

**C15H22N2O (±1.2 kJ/mol)**

| isomer | ΔH relative to the lowest isomer listed (kJ/mol) |
| --- | --- |
| c1ccc(CN2CC[C@H]3CCOC[C@@H]3CC2)nc1 | 0 |
| c1ccc(CN2CC[C@H]3CCOC[C@H]3CC2)nc1 | 8 |

**C7H12BClF2O2S (±1 kJ/mol)**

| isomer | ΔH relative to the lowest isomer listed (kJ/mol) |
| --- | --- |
| OB(O)[C@H]1CCSC[C@@H](C(F)F)[C@@H]1Cl | 4 |
| OB(O)[C@H]1CCSC[C@H](C(F)F)[C@@H]1Cl | 0 |
| OB(O)[C@H]1CCSC[C@@H](C(F)F)[C@H]1Cl | 6 |
| OB(O)[C@H]1CCSC[C@H](C(F)F)[C@H]1Cl | 7 |

**C12H11FO4 (±1.1 kJ/mol)**

| isomer | ΔH relative to the lowest isomer listed (kJ/mol) |
| --- | --- |
| CC(=O)O/C=C/C(=O)OCc1ccc(F)cc1 | 0 |
| CC(=O)O/C=C\C(=O)OCc1ccc(F)cc1 | 9 |

**C9H9ClN2O3 (±3 kJ/mol)**

| isomer | ΔH relative to the lowest isomer listed (kJ/mol) |
| --- | --- |
| O=[N+]([O-])c1ccc(/C(CCCl)=N/O)cc1 | 181 |
| O=C(C[N+](=O)[O-])NCc1ccc(Cl)cc1 | 11 |
| O=C(Cc1ccc([N+](=O)[O-])cc1)NCCl | 0 |

**C13H14FNO3 (±3 kJ/mol)**

| isomer | ΔH relative to the lowest isomer listed (kJ/mol) |
| --- | --- |
| CN[C@H]1c2c(cc(C(C)=O)c(C=O)c2OC)[C@H]1F | 0 |
| C=C[C@H](OC/C=C/CF)c1ccc([N+](=O)[O-])cc1 | 223 |